Geometry and vibrations of O=C(O)[C@@H](Nc1ccncc1)[C@H]1CO1, C9H10N2O3 (computed, gas phase, Å, at the energy minimum):

Frequencies (harmonic, cm-1): 45, 62, 71, 83, 108, 178, 192, 242, 296, 350, 394, 396, 480, 516, 543, 564, 586, 650, 664, 677, 746, 752, 808, 822, 846, 872, 911, 933, 969, 992, 1001, 1004, 1038, 1084, 1105, 1116, 1161, 1174, 1177, 1218, 1243, 1260, 1289, 1296, 1339, 1360, 1372, 1404, 1425, 1450, 1512, 1527, 1552, 1623, 1652, 1826, 3004, 3124, 3150, 3168, 3172, 3192, 3203, 3227, 3595, 3773
Zero-point energy: 494 kJ/mol
Entropy at 298.15 K (vibrations below 60 cm^-1 counted as 60): 464.6 J/(mol K)
Rotational constants (GHz): 1.342, 0.415, 0.365

24
O=C(O)[C@@H](Nc1ccncc1)[C@H]1CO1 C9H10N2O3
O -0.067 -2.871 -1.648
C 0.793 -2.466 -0.915
O 1.929 -3.129 -0.657
C 0.743 -1.147 -0.165
N -0.503 -0.510 -0.472
C -0.621 0.858 -0.532
C -1.719 1.442 -1.176
C -1.829 2.819 -1.204
N -0.948 3.663 -0.650
C 0.089 3.095 -0.037
C 0.303 1.725 0.057
C 0.955 -1.418 1.315
C 0.060 -0.866 2.327
O -0.034 -2.238 1.925
H 1.885 -3.962 -1.143
H 1.592 -0.549 -0.520
H -1.092 -1.047 -1.089
H -2.470 0.824 -1.649
H -2.673 3.277 -1.705
H 0.802 3.773 0.417
H 1.166 1.357 0.593
H 1.974 -1.667 1.588
H 0.434 -0.712 3.330
H -0.770 -0.249 2.010